## Heats of reaction, calculated (isolated molecules, 298.15 K, ±3 kJ/mol)

| reaction | type | reaction enthalpy (kJ/mol) | Gibbs energy of reaction (kJ/mol) |
| --- | --- | --- | --- |
| COC(=O)CCc1cccc(N)c1 + methane (C) -> CCCc1cccc(N)c1 + methyl formate (COC=O) | exchange of groups with methane | 43 | 32 |
| C#CC(=O)CCOC + chlorine (ClCl) -> C#CC(=O)CC(Cl)OC + hydrogen chloride (Cl) | chlorination of a saturated carbon | -142 | -138 |